**Isomers, calculated (gas phase, 298.15 K)**

**C6H8N4O2 (±2 kJ/mol)**

{"isomer": "CN(C)c1ccc([N+](=O)[O-])nn1", "delta_h_relative_to_the_lowest_isomer_listed_kj_per_mol": 495.5}
{"isomer": "CN(C)c1ccnc([N+](=O)[O-])n1", "delta_h_relative_to_the_lowest_isomer_listed_kj_per_mol": 390.0}
{"isomer": "CN(C)c1ncc([N+](=O)[O-])cn1", "delta_h_relative_to_the_lowest_isomer_listed_kj_per_mol": 373.2}
{"isomer": "CCc1nnnc(O)c1C(N)=O", "delta_h_relative_to_the_lowest_isomer_listed_kj_per_mol": 184.0}
{"isomer": "COC(=O)c1cc(N)nc(N)n1", "delta_h_relative_to_the_lowest_isomer_listed_kj_per_mol": 0.0}

**C10H15NO (±0.9 kJ/mol)**

{"isomer": "CC(C)(C)C/C=C\\C(=O)CC#N", "delta_h_relative_to_the_lowest_isomer_listed_kj_per_mol": 11.7}
{"isomer": "CC(C)(C)C/C=C/C(=O)CC#N", "delta_h_relative_to_the_lowest_isomer_listed_kj_per_mol": 0.0}

**C11H11NO4 (±1.1 kJ/mol)**

{"isomer": "COC(=O)[C@H]1C(=O)OC[C@H]1c1ccncc1", "delta_h_relative_to_the_lowest_isomer_listed_kj_per_mol": 5.3}
{"isomer": "COC(=O)[C@H]1C(=O)OC[C@@H]1c1ccncc1", "delta_h_relative_to_the_lowest_isomer_listed_kj_per_mol": 0.0}

**C17H14FN3OS (±1.4 kJ/mol)**

{"isomer": "C#C[C@H]1c2ncccc2N[C@H]1[C@](F)(/C=N\\O)Sc1ccccc1", "delta_h_relative_to_the_lowest_isomer_listed_kj_per_mol": 18.3}
{"isomer": "C#C[C@H]1c2ncccc2N[C@H]1[C@@](F)(/C=N\\O)Sc1ccccc1", "delta_h_relative_to_the_lowest_isomer_listed_kj_per_mol": 17.9}
{"isomer": "C#C[C@H]1c2ncccc2N[C@H]1[C@](F)(/C=N/O)Sc1ccccc1", "delta_h_relative_to_the_lowest_isomer_listed_kj_per_mol": 6.6}
{"isomer": "C#C[C@H]1c2ncccc2N[C@@H]1[C@](F)(/C=N/O)Sc1ccccc1", "delta_h_relative_to_the_lowest_isomer_listed_kj_per_mol": 0.0}

**C16H25F3N2O3 (±4 kJ/mol)**

{"isomer": "C=C[C@]12CC[C@H](OC(F)(F)F)CCC[C@@H]1[C@@H](N(C)C)[C@H](C(N)=O)O2", "delta_h_relative_to_the_lowest_isomer_listed_kj_per_mol": 124.8}
{"isomer": "CN(C)c1cc(C(F)(F)F)cnc1C(C)(C)[C@H](O)C[C@@](C)(O)CO", "delta_h_relative_to_the_lowest_isomer_listed_kj_per_mol": 115.5}
{"isomer": "FC(F)(F)[C@]12CCC[C@@H](O[C@H]3OCN[C@H]4NCCC[C@H]43)[C@H]1CCO2", "delta_h_relative_to_the_lowest_isomer_listed_kj_per_mol": 104.6}
{"isomer": "CC[C@H]1CCN(C(=O)OC)[C@]23NCCC[C@H]2CC[C@@]13OC(F)(F)F", "delta_h_relative_to_the_lowest_isomer_listed_kj_per_mol": 32.4}
{"isomer": "CC(=O)N1CCC[C@H](O[C@H]2N[C@H](OC(F)(F)F)[C@@H]3CCCC[C@H]32)C1", "delta_h_relative_to_the_lowest_isomer_listed_kj_per_mol": 0.0}

**C10H14N6O3S (±4 kJ/mol)**

{"isomer": "CCOC[C@](C)(c1nnnc2nncnc12)S(C)(=O)=O", "delta_h_relative_to_the_lowest_isomer_listed_kj_per_mol": 244.2}
{"isomer": "CC(=O)Nc1c(S(=O)(=O)c2cn[nH]n2)c[nH]c1N(C)C", "delta_h_relative_to_the_lowest_isomer_listed_kj_per_mol": 0.0}

**C13H16N4O (±3 kJ/mol)**

{"isomer": "c1c(O[C@H]2CCN2)[nH]c2nnc3c(c12)CCCC3", "delta_h_relative_to_the_lowest_isomer_listed_kj_per_mol": 134.1}
{"isomer": "COc1c[nH]c(/C=C\\c2nc3c([nH]2)CCNC3)c1", "delta_h_relative_to_the_lowest_isomer_listed_kj_per_mol": 69.9}
{"isomer": "Nc1cncc(OCn2ccc3c2CCCC3)n1", "delta_h_relative_to_the_lowest_isomer_listed_kj_per_mol": 0.0}

**C9H20N2O2S (±3 kJ/mol)**

{"isomer": "CO[C@]1(N)CC[C@@](SC)(N(C)C)CO1", "delta_h_relative_to_the_lowest_isomer_listed_kj_per_mol": 35.5}
{"isomer": "CCO[C@]1(N)SCNC[C@@]1(C)CCO", "delta_h_relative_to_the_lowest_isomer_listed_kj_per_mol": 0.0}